## Bonds broken and formed (calculated, gas phase, 298.15 K, bond dissociation enthalpies in kJ/mol, ±2 kJ/mol)

CC(CCCN)C(F)(F)F + hydrogen peroxide, OO -> NCCCO + CC(O)C(F)(F)F; broken C-C in CC(CCCN)C(F)(F)F 375, O-O in hydrogen peroxide, OO 210; formed C-O in NCCCO 406, C-O in CC(O)C(F)(F)F 400; ΔH 585 - 806 = -221 kJ/mol